**Reaction enthalpies from bond strengths (calculated, gas phase, 298.15 K, bond dissociation enthalpies in kJ/mol, ±2 kJ/mol)**

N#Cc1ncccc1CO + chlorine (ClCl) → N#Cc1ncccc1Cl + OCCl; broken C-C in N#Cc1ncccc1CO 426.4, Cl-Cl in chlorine (ClCl) 242.0; formed C-Cl in N#Cc1ncccc1Cl 401.1, C-Cl in OCCl 348.1; ΔH 668.4 - 749.2 = -80.8 kJ/mol